**Computed vibrations (isolated molecules, harmonic)**

C#Cc1cccc(/C=C\B(O)O)c1, C10H9BO2

Harmonic vibrations (cm^-1): 25, 45, 98, 124, 131, 195, 212, 268, 350, 364, 430, 452, 468, 514, 529, 543, 562, 612, 631, 665, 674, 688, 712, 728, 781, 805, 834, 914, 929, 944, 1002, 1014, 1024, 1031, 1043, 1111, 1157, 1186, 1205, 1266, 1314, 1322, 1342, 1418, 1429, 1467, 1517, 1620, 1639, 1669, 2167, 3128, 3150, 3188, 3189, 3200, 3212, 3461, 3853, 3854
Zero-point energy: 104.9 kcal/mol
Entropy at 298.15 K (vibrations below 60 cm^-1 counted as 60): 452.5 J/(mol K)
Rotational constants (GHz): 1.980, 0.386, 0.358

COC(=O)c1cnc(S(C)(=O)=O)cn1, C7H8N2O4S

Harmonic vibrations (cm^-1): 28, 48, 53, 105, 131, 155, 183, 192, 212, 233, 299, 322, 339, 384, 411, 430, 472, 513, 538, 564, 636, 739, 764, 793, 822, 863, 957, 976, 981, 982, 1004, 1044, 1146, 1169, 1186, 1200, 1211, 1232, 1301, 1316, 1350, 1383, 1386, 1454, 1465, 1478, 1497, 1498, 1506, 1575, 1610, 1779, 3065, 3069, 3153, 3170, 3188, 3190, 3215, 3219
Zero-point energy: 98.9 kcal/mol
Entropy at 298.15 K (vibrations below 60 cm^-1 counted as 60): 487.3 J/(mol K)
Rotational constants (GHz): 2.048, 0.275, 0.256

CC(=O)C/C=C\c1ccc(N)cc1, C11H13NO

Harmonic vibrations (cm^-1): 27, 50, 75, 97, 113, 144, 184, 273, 288, 298, 385, 397, 420, 431, 463, 523, 528, 596, 619, 633, 659, 718, 753, 786, 826, 836, 853, 857, 889, 960, 979, 995, 1001, 1032, 1051, 1070, 1096, 1150, 1181, 1208, 1218, 1257, 1274, 1303, 1311, 1341, 1368, 1395, 1438, 1467, 1471, 1484, 1490, 1560, 1624, 1655, 1673, 1687, 1770, 3039, 3044, 3115, 3126, 3139, 3164, 3166, 3166, 3173, 3183, 3205, 3567, 3670
Zero-point energy: 135.8 kcal/mol
Entropy at 298.15 K (vibrations below 60 cm^-1 counted as 60): 469.6 J/(mol K)
Rotational constants (GHz): 1.844, 0.394, 0.335

O=[N+]([O-])[C@]12[C@H]3CC[C@@H](OC(F)(F)F)[C@@H]3CO[C@H]1CC[C@H]2F, C12H15F4NO4

Harmonic vibrations (cm^-1): 25, 36, 41, 57, 70, 93, 114, 142, 169, 180, 194, 224, 259, 274, 330, 334, 380, 387, 396, 425, 443, 469, 474, 505, 517, 565, 603, 633, 653, 667, 688, 702, 752, 789, 803, 830, 846, 890, 900, 929, 934, 943, 961, 981, 1001, 1018, 1035, 1068, 1070, 1080, 1102, 1113, 1132, 1146, 1159, 1180, 1185, 1209, 1217, 1237, 1242, 1266, 1272, 1282, 1284, 1305, 1318, 1323, 1326, 1331, 1338, 1351, 1359, 1364, 1379, 1388, 1389, 1397, 1414, 1433, 1451, 1481, 1494, 1498, 1507, 1517, 1596, 2987, 3022, 3026, 3060, 3074, 3081, 3085, 3086, 3096, 3120, 3126, 3131, 3140, 3140, 3149
Zero-point energy: 176.1 kcal/mol
Entropy at 298.15 K (vibrations below 60 cm^-1 counted as 60): 573.0 J/(mol K)
Rotational constants (GHz): 0.682, 0.172, 0.163